Vibrations of C=COC/C=C/C(N)=O, C6H9NO2, computed (gas phase, harmonic)

Frequencies (harmonic, cm-1): 41, 55, 73, 98, 145, 216, 230, 246, 281, 451, 541, 560, 607, 680, 698, 716, 835, 847, 896, 978, 986, 995, 999, 1057, 1082, 1106, 1245, 1254, 1271, 1317, 1358, 1396, 1419, 1453, 1503, 1627, 1680, 1720, 1763, 3000, 3034, 3172, 3184, 3193, 3211, 3277, 3617, 3759
Zero-point energy: 382 kJ/mol
Entropy at 298.15 K (vibrations below 60 cm^-1 counted as 60): 422.1 J/(mol K)
Rotational constants (GHz): 5.831, 0.607, 0.552